Computed geometry and vibrations (isolated molecules, Å, at the energy minimum)

N[C@@H](F)[C@H]1C[C@@](N)(C(F)(F)F)C[C@@H](C(F)F)[C@H]1F, C9H13F7N2

Frequencies (harmonic, cm-1): 58, 61, 64, 83, 92, 99, 114, 128, 211, 220, 228, 245, 278, 295, 317, 332, 338, 347, 358, 366, 439, 447, 480, 505, 524, 545, 584, 592, 676, 681, 713, 735, 807, 810, 871, 890, 896, 938, 960, 966, 983, 1018, 1045, 1075, 1081, 1097, 1122, 1152, 1174, 1185, 1193, 1207, 1212, 1226, 1237, 1289, 1297, 1311, 1333, 1341, 1363, 1373, 1378, 1386, 1400, 1403, 1416, 1434, 1437, 1467, 1496, 1508, 1665, 1674, 3049, 3064, 3067, 3071, 3086, 3093, 3109, 3122, 3128, 3498, 3527, 3585, 3622
Zero-point energy: 149.1 kcal/mol
Entropy at 298.15 K (vibrations below 60 cm^-1 counted as 60): 557.1 J/(mol K)
Rotational constants (GHz): 0.415, 0.368, 0.232

31
N[C@@H](F)[C@H]1C[C@@](N)(C(F)(F)F)C[C@@H](C(F)F)[C@H]1F
N 2.225 1.509 -2.325
C 1.038 0.750 -2.406
F 1.148 -0.285 -3.364
C 0.696 0.092 -1.081
C 0.473 1.135 0.011
C 0.110 0.480 1.346
N 1.240 -0.309 1.816
C -0.227 1.580 2.356
F 0.817 2.399 2.550
F -0.542 1.063 3.551
F -1.257 2.338 1.969
C -1.111 -0.428 1.190
C -0.868 -1.463 0.098
C -2.025 -2.427 -0.029
F -3.212 -1.781 -0.119
F -2.087 -3.205 1.089
C -0.525 -0.801 -1.224
F -1.599 -0.010 -1.639
H 3.016 0.935 -2.065
H 2.431 1.976 -3.196
H 0.224 1.382 -2.756
H 1.535 -0.553 -0.803
H 1.371 1.740 0.127
H -0.334 1.805 -0.289
H 2.050 0.281 1.955
H 1.024 -0.743 2.705
H -1.325 -0.929 2.134
H -1.981 0.174 0.930
H -0.002 -2.073 0.367
H -1.937 -3.089 -0.890
H -0.365 -1.543 -2.006

N[C@@H](F)/C=C/c1cc(Cl)ccn1, C8H8ClFN2

Frequencies (harmonic, cm-1): 33, 73, 88, 119, 192, 220, 240, 258, 370, 388, 420, 451, 471, 507, 569, 616, 695, 740, 758, 800, 838, 855, 879, 907, 929, 987, 1007, 1007, 1056, 1116, 1130, 1159, 1214, 1239, 1264, 1294, 1329, 1332, 1370, 1416, 1448, 1507, 1600, 1620, 1670, 1718, 3074, 3176, 3192, 3198, 3209, 3224, 3529, 3626
Zero-point energy: 94.5 kcal/mol
Entropy at 298.15 K (vibrations below 60 cm^-1 counted as 60): 439.8 J/(mol K)
Rotational constants (GHz): 2.067, 0.312, 0.277

20
N[C@@H](F)/C=C/c1cc(Cl)ccn1
N 0.447 2.325 3.041
C -0.547 1.397 2.649
F -1.726 2.034 2.216
C -0.040 0.508 1.561
C -0.620 0.394 0.366
C -0.103 -0.473 -0.701
C -0.758 -0.499 -1.934
C -0.257 -1.321 -2.929
Cl -1.032 -1.378 -4.469
C 0.866 -2.094 -2.685
C 1.444 -1.993 -1.422
N 0.989 -1.211 -0.448
H 0.758 2.883 2.258
H 0.123 2.929 3.781
H -0.847 0.814 3.521
H 0.857 -0.054 1.784
H -1.518 0.956 0.148
H -1.634 0.109 -2.107
H 1.276 -2.746 -3.440
H 2.324 -2.579 -1.189